Tautomers, calculated (gas phase, 298.15 K, from a machine-learned potential, ±0.016 eV):

tautomer A	tautomer B	ΔH (A to B) (eV)	ΔG (A to B) (eV)
O=Cc1cc(O)n[nH]1	O=CC1=NNC(=O)C1	0.081	0.064
O=Cc1cc(O)n[nH]1	OC=C1C=C(O)N=N1	0.989	1.001
O=Cc1cc(O)n[nH]1	O=CC1CC(=O)N=N1	0.996	0.965
O=Cc1cc(O)n[nH]1	O=CC1C=C(O)N=N1	1.358	1.334
O=Cc1ccn[nH]1	OC=C1C=CN=N1	1.047	1.055
O=Cc1ccn[nH]1	O=Cc1cc[nH]n1	0.011	0.010
O=Cc1ccn[nH]1	O=CC1C=CN=N1	1.415	1.387
O=[N+]([O-])c1cc(-c2ccccc2)[nH]n1	O=[N+]([O-])c1cc(-c2ccccc2)n[nH]1	-0.017	-0.008
O=[N+]([O-])c1cc(-c2ccccc2)[nH]n1	O=[N+]([O-])C1C=C(c2ccccc2)N=N1	1.256	1.244
O=[N+]([O-])c1cc(-c2ccccc2)[nH]n1	[O-][N+](O)=C1C=C(c2ccccc2)N=N1	1.022	1.038